Computed conformers (isolated molecules, atoms numbered as in the SMILES, hydrogens last, machine-learned potential, ±0.4 kJ/mol)

NC[C@@H]1[C@@H]2NCC[C@@H]2NC[C@@H]1OC(F)(F)F

| conformer | shape | relative energy (kJ/mol) |
| --- | --- | --- |
| 1 | H17-N1-C2-C3 78°; N1-C2-C3-C4 -51°; C10-C11-O12-C13 105°; C11-O12-C13-F14 64°; C2 on C3 equatorial; N5 on C4 axial; C7 on C8 equatorial; O12 on C11 axial | 0.00 |
| 2 | H17-N1-C2-C3 83°; N1-C2-C3-C4 -167°; C10-C11-O12-C13 100°; C11-O12-C13-F14 -55°; C2 on C3 equatorial; N5 on C4 axial; C7 on C8 equatorial; O12 on C11 axial; hydrogen bond N5-H···O12 2.25 Å | 1.98 |
| 3 | H17-N1-C2-C3 78°; N1-C2-C3-C4 -52°; C10-C11-O12-C13 71°; C11-O12-C13-F14 -77°; C2 on C3 equatorial; N5 on C4 axial; C7 on C8 equatorial; O12 on C11 axial | 3.62 |
| 4 | H17-N1-C2-C3 158°; N1-C2-C3-C4 -66°; C10-C11-O12-C13 100°; C11-O12-C13-F14 -57°; C2 on C3 equatorial; N5 on C4 axial; C7 on C8 equatorial; O12 on C11 axial; hydrogen bond N5-H···O12 2.28 Å | 6.42 |
| 5 | H17-N1-C2-C3 -47°; N1-C2-C3-C4 61°; C10-C11-O12-C13 102°; C11-O12-C13-F14 -176°; C2 on C3 equatorial; N5 on C4 axial; C7 on C8 equatorial; O12 on C11 axial; hydrogen bond N1-H···N5 2.27 Å | 8.70 |

NC[C@@H]1[C@H]2NCC[C@@H]2NC[C@@H]1OC(F)(F)F

| conformer | shape | relative energy (kJ/mol) |
| --- | --- | --- |
| 1 | H17-N1-C2-C3 -174°; N1-C2-C3-C4 -69°; C10-C11-O12-C13 105°; C11-O12-C13-F14 -57°; C2 on C3 equatorial; N5 on C4 equatorial; C7 on C8 equatorial; O12 on C11 axial; hydrogen bond N1-H···N5 2.30 Å | 0.00 |
| 2 | H17-N1-C2-C3 79°; N1-C2-C3-C4 -172°; C10-C11-O12-C13 105°; C11-O12-C13-F14 67°; C2 on C3 equatorial; N5 on C4 equatorial; C7 on C8 equatorial; O12 on C11 axial | 2.30 |
| 3 | H17-N1-C2-C3 -84°; N1-C2-C3-C4 176°; C10-C11-O12-C13 62°; C11-O12-C13-F14 40°; C2 on C3 equatorial; N5 on C4 equatorial; C7 on C8 equatorial; O12 on C11 axial | 7.59 |
| 4 | H17-N1-C2-C3 -77°; N1-C2-C3-C4 -78°; C10-C11-O12-C13 103°; C11-O12-C13-F14 63°; C2 on C3 equatorial; N5 on C4 equatorial; C7 on C8 equatorial; O12 on C11 axial | 9.12 |
| 5 | H17-N1-C2-C3 56°; N1-C2-C3-C4 -69°; C10-C11-O12-C13 63°; C11-O12-C13-F14 39°; C2 on C3 equatorial; N5 on C4 equatorial; C7 on C8 equatorial; O12 on C11 axial | 9.15 |

NC[C@@H]1[C@@H](S(N)(=O)=O)C[C@H](NN)N1CCO

| conformer | shape | relative energy (kJ/mol) |
| --- | --- | --- |
| 1 | H17-N1-C2-C3 -176°; N1-C2-C3-C4 57°; C3-C4-S5-N6 -61°; C4-S5-N6-H23 70°; C9-C10-N11-N12 -72° | 0.00 |
| 2 | H17-N1-C2-C3 -167°; N1-C2-C3-C4 53°; C3-C4-S5-N6 -176°; C4-S5-N6-H23 108°; C9-C10-N11-N12 -51°; hydrogen bond O16-H···N13 2.10 Å | 4.42 |
| 3 | H17-N1-C2-C3 -176°; N1-C2-C3-C4 -59°; C3-C4-S5-N6 -176°; C4-S5-N6-H23 107°; C9-C10-N11-N12 -52°; hydrogen bond O16-H···N13 2.21 Å | 9.41 |
| 4 | H17-N1-C2-C3 178°; N1-C2-C3-C4 179°; C3-C4-S5-N6 -60°; C4-S5-N6-H23 119°; C9-C10-N11-N12 176° | 9.94 |
| 5 | H17-N1-C2-C3 178°; N1-C2-C3-C4 54°; C3-C4-S5-N6 62°; C4-S5-N6-H23 -121°; C9-C10-N11-N12 81° | 13.97 |

NC[C@@H]1[C@H](S(N)(=O)=O)C[C@@H](NN)N1CCO

| conformer | shape | relative energy (kJ/mol) |
| --- | --- | --- |
| 1 | H17-N1-C2-C3 51°; N1-C2-C3-C4 66°; C3-C4-S5-N6 -71°; C4-S5-N6-H23 46°; C9-C10-N11-N12 48°; hydrogen bond N6-H···N1 1.94 Å | 0.00 |
| 2 | H17-N1-C2-C3 179°; N1-C2-C3-C4 67°; C3-C4-S5-N6 -73°; C4-S5-N6-H23 71°; C9-C10-N11-N12 -71°; hydrogen bond N1-H···O16 2.23 Å; hydrogen bond N6-H···N1 1.95 Å | 2.00 |
| 3 | H17-N1-C2-C3 -169°; N1-C2-C3-C4 -159°; C3-C4-S5-N6 46°; C4-S5-N6-H23 -128°; C9-C10-N11-N12 -62° | 7.72 |
| 4 | H17-N1-C2-C3 -81°; N1-C2-C3-C4 -84°; C3-C4-S5-N6 60°; C4-S5-N6-H23 151°; C9-C10-N11-N12 -75°; hydrogen bond N6-H···N1 2.07 Å | 8.94 |
| 5 | H17-N1-C2-C3 167°; N1-C2-C3-C4 66°; C3-C4-S5-N6 -76°; C4-S5-N6-H23 71°; C9-C10-N11-N12 -69°; hydrogen bond N6-H···N1 1.99 Å | 10.96 |

NC[C@@H]1[C@H](S(N)(=O)=O)C[C@H](NN)N1CCO

| conformer | shape | relative energy (kJ/mol) |
| --- | --- | --- |
| 1 | H17-N1-C2-C3 70°; N1-C2-C3-C4 80°; C3-C4-S5-N6 -56°; C4-S5-N6-H23 76°; C9-C10-N11-N12 61°; hydrogen bond N6-H···N1 1.97 Å | 0.00 |
| 2 | H17-N1-C2-C3 36°; N1-C2-C3-C4 73°; C3-C4-S5-N6 62°; C4-S5-N6-H23 -86°; C9-C10-N11-N12 69°; hydrogen bond N6-H···N1 2.00 Å; hydrogen bond N11-H···O8 2.08 Å | 1.37 |
| 3 | H17-N1-C2-C3 90°; N1-C2-C3-C4 -61°; C3-C4-S5-N6 178°; C4-S5-N6-H23 -109°; C9-C10-N11-N12 65°; hydrogen bond N1-H···O8 2.18 Å; hydrogen bond N11-H···O7 2.11 Å | 12.05 |
| 4 | H17-N1-C2-C3 -160°; N1-C2-C3-C4 -61°; C3-C4-S5-N6 -55°; C4-S5-N6-H23 -52°; C9-C10-N11-N12 -67°; hydrogen bond N1-H···O8 2.16 Å | 18.93 |
| 5 | H17-N1-C2-C3 -69°; N1-C2-C3-C4 -168°; C3-C4-S5-N6 -175°; C4-S5-N6-H23 -119°; C9-C10-N11-N12 -73°; hydrogen bond N12-H···O7 2.27 Å | 25.37 |

NC[C@@H]1[C@@H]2CNCC[C@@H]2CN[C@@]1(CO)S(=O)(=O)CC(=O)O

| conformer | shape | relative energy (kJ/mol) |
| --- | --- | --- |
| 1 | H22-N1-C2-C3 59°; N1-C2-C3-C4 -173°; N11-C12-C13-O14 51°; C12-C13-O14-H41 -42°; N11-C12-S15-O16 -13°; hydrogen bond N11-H···O16 2.13 Å; hydrogen bond O14-H···N11 2.12 Å; hydrogen bond O21-H···O16 1.80 Å | 0.00 |
| 2 | H22-N1-C2-C3 176°; N1-C2-C3-C4 -58°; N11-C12-C13-O14 32°; C12-C13-O14-H41 -27°; N11-C12-S15-O16 41°; C2 on C3 equatorial; C5 on C4 axial; C8 on C9 equatorial; C13 on C12 axial; S15 on C12 equatorial; C3 on C4 equatorial; C10 on C9 axial; hydrogen bond N11-H···O16 2.11 Å; hydrogen bond O14-H···N11 1.98 Å | 2.70 |
| 3 | H22-N1-C2-C3 166°; N1-C2-C3-C4 -120°; N11-C12-C13-O14 32°; C12-C13-O14-H41 -26°; N11-C12-S15-O16 52°; C2 on C3 equatorial; C5 on C4 axial; C8 on C9 equatorial; C13 on C12 axial; S15 on C12 equatorial; C3 on C4 equatorial; C10 on C9 axial; hydrogen bond N1-H···O17 2.20 Å; hydrogen bond N11-H···O16 2.28 Å; hydrogen bond O14-H···N11 2.02 Å | 5.79 |
| 4 | H22-N1-C2-C3 88°; N1-C2-C3-C4 57°; N11-C12-C13-O14 170°; C12-C13-O14-H41 -82°; N11-C12-S15-O16 59°; hydrogen bond N1-H···O14 2.04 Å; hydrogen bond N11-H···N6 2.07 Å; hydrogen bond O14-H···O20 2.05 Å | 10.82 |
| 5 | H22-N1-C2-C3 -91°; N1-C2-C3-C4 62°; N11-C12-C13-O14 172°; C12-C13-O14-H41 -42°; N11-C12-S15-O16 58°; hydrogen bond O14-H···O17 1.96 Å | 15.18 |